Calculated geometry and vibrations (isolated molecules, Å, at the energy minimum)

CS(=O)(=O)[C@@H]1CC[C@H](OCCN)CC[C@H]1F, C10H20FNO3S:

Harmonic vibrations (cm^-1): 15, 28, 47, 57, 101, 109, 156, 158, 191, 202, 222, 227, 259, 281, 284, 317, 329, 348, 370, 394, 451, 454, 473, 513, 517, 534, 582, 673, 749, 784, 808, 821, 867, 882, 895, 898, 916, 926, 969, 977, 989, 1008, 1025, 1044, 1064, 1082, 1118, 1140, 1146, 1153, 1171, 1176, 1204, 1214, 1217, 1242, 1265, 1286, 1294, 1310, 1358, 1360, 1366, 1374, 1379, 1392, 1394, 1396, 1403, 1406, 1412, 1427, 1436, 1458, 1460, 1481, 1484, 1488, 1494, 1502, 1517, 1666, 2980, 2989, 3021, 3037, 3047, 3054, 3057, 3062, 3066, 3067, 3074, 3086, 3097, 3101, 3109, 3114, 3170, 3190, 3499, 3585
Zero-point energy: 194.4 kcal/mol
Entropy at 298.15 K (vibrations below 60 cm^-1 counted as 60): 554.0 J/(mol K)
Rotational constants (GHz): 0.823, 0.254, 0.230

36
CS(=O)(=O)[C@@H]1CC[C@H](OCCN)CC[C@H]1F C10H20FNO3S
C 2.85 -0.36 -3.61
S 2.39 0.75 -2.31
O 2.06 2.01 -2.91
O 3.40 0.68 -1.29
C 0.87 0.08 -1.62
C 0.39 1.06 -0.54
C -1.13 1.08 -0.41
C -1.75 -0.12 0.28
O -1.37 -0.18 1.66
C -2.07 0.72 2.49
C -1.57 0.52 3.91
N -0.15 0.81 4.11
C -1.37 -1.47 -0.32
C 0.10 -1.85 -0.09
C 1.07 -1.36 -1.15
F 0.94 -2.18 -2.28
H 3.07 -1.34 -3.20
H 2.04 -0.41 -4.33
H 3.73 0.09 -4.05
H 0.16 0.07 -2.45
H 0.73 2.06 -0.82
H 0.86 0.82 0.42
H -1.57 1.18 -1.41
H -1.42 1.98 0.13
H -2.84 -0.02 0.23
H -1.90 1.76 2.18
H -3.15 0.52 2.44
H -1.75 -0.51 4.20
H -2.15 1.15 4.58
H 0.39 0.27 3.45
H 0.04 1.78 3.92
H -1.61 -1.48 -1.38
H -2.00 -2.22 0.15
H 0.42 -1.48 0.88
H 0.20 -2.93 -0.07
H 2.09 -1.49 -0.78

CNCCO[C@@]12CC[C@@H](/C=N\[C@@H]3OCCCS3)C[C@@H]1CCOC2, C17H30N2O3S:

Harmonic vibrations (cm^-1): 11, 19, 30, 41, 51, 70, 75, 91, 123, 138, 155, 164, 177, 186, 229, 251, 269, 272, 278, 291, 307, 319, 336, 370, 385, 396, 416, 421, 445, 453, 467, 501, 520, 533, 565, 610, 635, 670, 688, 691, 727, 765, 776, 819, 843, 851, 864, 890, 896, 906, 907, 922, 930, 936, 960, 998, 999, 1002, 1023, 1036, 1040, 1049, 1060, 1063, 1070, 1079, 1088, 1100, 1126, 1133, 1141, 1150, 1154, 1173, 1184, 1195, 1203, 1207, 1208, 1218, 1235, 1244, 1257, 1265, 1286, 1296, 1302, 1309, 1310, 1316, 1319, 1323, 1331, 1348, 1365, 1374, 1380, 1383, 1389, 1396, 1399, 1401, 1408, 1416, 1420, 1424, 1432, 1460, 1481, 1481, 1484, 1488, 1490, 1496, 1499, 1499, 1505, 1506, 1510, 1512, 1519, 1528, 1710, 2941, 2964, 2983, 2994, 2998, 3019, 3027, 3032, 3034, 3037, 3046, 3046, 3054, 3063, 3065, 3068, 3073, 3076, 3078, 3081, 3085, 3087, 3095, 3097, 3099, 3110, 3118, 3124, 3127, 3515
Zero-point energy: 294.5 kcal/mol
Entropy at 298.15 K (vibrations below 60 cm^-1 counted as 60): 663.8 J/(mol K)
Rotational constants (GHz): 0.447, 0.104, 0.094

53
CNCCO[C@@]12CC[C@@H](/C=N\[C@@H]3OCCCS3)C[C@@H]1CCOC2 C17H30N2O3S
C -0.65 2.56 -6.04
N 0.18 2.19 -4.91
C -0.39 2.64 -3.65
C 0.44 2.19 -2.47
O 0.24 0.81 -2.28
C 1.19 0.11 -1.48
C 1.39 0.78 -0.13
C 0.10 0.82 0.69
C -0.47 -0.58 0.88
C -1.79 -0.49 1.60
N -2.13 -0.92 2.74
C -1.16 -1.66 3.53
O -1.79 -2.35 4.55
C -2.69 -1.57 5.35
C -2.09 -0.24 5.77
C -0.58 -0.34 5.87
S 0.15 -0.54 4.22
C -0.68 -1.26 -0.47
C 0.59 -1.29 -1.32
C 1.64 -2.28 -0.79
C 2.90 -2.21 -1.62
O 3.42 -0.89 -1.64
C 2.51 0.00 -2.26
H -0.90 3.63 -6.08
H -1.59 2.01 -6.00
H -0.15 2.29 -6.97
H 1.10 2.61 -5.02
H -0.51 3.73 -3.61
H -1.39 2.20 -3.56
H 1.49 2.42 -2.66
H 0.13 2.75 -1.58
H 2.16 0.23 0.42
H 1.79 1.79 -0.27
H -0.64 1.43 0.16
H 0.28 1.29 1.66
H 0.24 -1.16 1.48
H -2.56 0.05 1.04
H -0.65 -2.41 2.94
H -3.63 -1.43 4.81
H -2.87 -2.20 6.22
H -2.51 0.05 6.74
H -2.34 0.54 5.05
H -0.29 -1.19 6.50
H -0.13 0.56 6.28
H -1.45 -0.71 -1.02
H -1.04 -2.28 -0.33
H 0.32 -1.61 -2.33
H 1.23 -3.29 -0.82
H 1.89 -2.06 0.25
H 2.70 -2.54 -2.65
H 3.69 -2.84 -1.21
H 3.02 0.96 -2.30
H 2.27 -0.33 -3.28

CCc1ccc(SC[C@@H](Cc2ccsc2S(C)(=O)=O)C(C)=O)[nH]1, C16H21NO3S3:

Harmonic vibrations (cm^-1): 18, 21, 27, 37, 46, 53, 58, 66, 85, 116, 121, 128, 145, 160, 169, 184, 194, 217, 225, 242, 279, 287, 291, 298, 314, 357, 369, 396, 409, 423, 431, 468, 484, 531, 546, 584, 592, 601, 614, 636, 652, 677, 702, 707, 728, 760, 771, 783, 784, 793, 852, 856, 872, 915, 955, 960, 968, 971, 974, 984, 1007, 1020, 1026, 1052, 1069, 1074, 1082, 1095, 1098, 1120, 1167, 1170, 1181, 1197, 1227, 1256, 1258, 1272, 1279, 1302, 1326, 1352, 1354, 1360, 1378, 1383, 1413, 1415, 1416, 1428, 1440, 1458, 1461, 1463, 1466, 1467, 1478, 1488, 1492, 1498, 1509, 1514, 1568, 1618, 1753, 3026, 3034, 3038, 3053, 3058, 3061, 3083, 3087, 3104, 3112, 3114, 3123, 3127, 3161, 3164, 3174, 3212, 3242, 3248, 3260, 3595
Zero-point energy: 219.3 kcal/mol
Entropy at 298.15 K (vibrations below 60 cm^-1 counted as 60): 707.4 J/(mol K)
Rotational constants (GHz): 0.451, 0.098, 0.086

44
CCc1ccc(SC[C@@H](Cc2ccsc2S(C)(=O)=O)C(C)=O)[nH]1 C16H21NO3S3
C -3.51 -3.27 2.40
C -3.55 -2.02 3.28
C -3.68 -0.76 2.51
C -4.56 0.30 2.64
C -4.21 1.28 1.67
C -3.13 0.78 0.97
S -2.32 1.46 -0.41
C -0.60 1.60 0.20
C 0.37 0.82 -0.67
C 1.79 0.91 -0.09
C 2.79 0.13 -0.90
C 3.11 -1.23 -0.63
C 3.99 -1.75 -1.54
S 4.45 -0.63 -2.73
C 3.45 0.58 -2.02
S 3.44 2.18 -2.72
C 4.65 3.06 -1.79
O 3.93 2.05 -4.06
O 2.17 2.78 -2.46
C -0.05 -0.64 -0.75
C -0.18 -1.25 -2.12
O -0.25 -1.28 0.26
N -2.83 -0.46 1.48
H -3.45 -4.17 3.01
H -4.40 -3.33 1.78
H -2.64 -3.26 1.74
H -2.65 -1.99 3.90
H -4.40 -2.08 3.97
H -5.36 0.35 3.36
H -4.68 2.22 1.49
H -0.32 2.66 0.22
H -0.59 1.22 1.22
H 0.38 1.24 -1.68
H 2.06 1.96 -0.03
H 1.77 0.50 0.93
H 2.68 -1.78 0.19
H 4.38 -2.76 -1.57
H 5.62 2.57 -1.92
H 4.35 3.07 -0.74
H 4.67 4.06 -2.20
H -1.00 -0.74 -2.63
H 0.73 -1.06 -2.69
H -0.38 -2.31 -2.05
H -2.05 -1.01 1.17

COC(=O)CC(=O)[C@@H](O)Br, C5H7BrO4:

Harmonic vibrations (cm^-1): 15, 34, 91, 128, 139, 154, 182, 243, 294, 312, 373, 415, 494, 547, 590, 643, 692, 767, 852, 924, 964, 1032, 1113, 1151, 1186, 1212, 1224, 1240, 1268, 1342, 1376, 1450, 1476, 1482, 1498, 1508, 1775, 1790, 3071, 3078, 3140, 3156, 3183, 3189, 3682
Zero-point energy: 77.9 kcal/mol
Entropy at 298.15 K (vibrations below 60 cm^-1 counted as 60): 445.9 J/(mol K)
Rotational constants (GHz): 1.577, 0.480, 0.428

17
COC(=O)CC(=O)[C@@H](O)Br C5H7BrO4
C 0.08 2.05 -2.46
O 0.85 1.25 -1.55
C 0.12 0.43 -0.78
O -1.08 0.35 -0.83
C 1.01 -0.36 0.14
C 0.23 -1.39 0.92
O 0.42 -2.58 0.79
C -0.82 -0.94 1.92
O -1.59 -1.97 2.34
Br 0.29 -0.16 3.41
H -0.48 1.41 -3.14
H -0.62 2.67 -1.91
H 0.80 2.66 -2.99
H 1.50 0.33 0.83
H 1.78 -0.87 -0.44
H -1.42 -0.10 1.59
H -1.08 -2.78 2.17

NC[C@@H](C(N)=O)[C@@H]1CON(C=O)[C@H]1NO, C7H14N4O4:

Harmonic vibrations (cm^-1): 16, 45, 65, 71, 123, 158, 174, 191, 231, 260, 275, 294, 303, 320, 360, 365, 382, 456, 468, 505, 530, 573, 617, 696, 732, 751, 777, 810, 832, 856, 879, 922, 958, 976, 1003, 1023, 1034, 1055, 1068, 1092, 1120, 1128, 1151, 1164, 1191, 1214, 1264, 1270, 1305, 1310, 1328, 1354, 1365, 1376, 1391, 1399, 1408, 1433, 1457, 1473, 1513, 1522, 1558, 1620, 1672, 1708, 1747, 3016, 3052, 3062, 3067, 3073, 3082, 3086, 3155, 3459, 3462, 3472, 3474, 3571, 3692
Zero-point energy: 150.7 kcal/mol
Entropy at 298.15 K (vibrations below 60 cm^-1 counted as 60): 507.0 J/(mol K)
Rotational constants (GHz): 1.029, 0.414, 0.316

29
NC[C@@H](C(N)=O)[C@@H]1CON(C=O)[C@H]1NO C7H14N4O4
N -1.53 -0.12 2.09
C -0.77 -1.26 1.58
C -0.71 -1.28 0.05
C -2.04 -1.64 -0.62
N -3.13 -1.06 -0.07
O -2.07 -2.35 -1.61
C -0.21 0.04 -0.55
C 0.06 -0.03 -2.06
O 1.49 -0.02 -2.19
N 1.89 0.84 -1.17
C 3.01 1.55 -1.34
O 3.55 2.21 -0.46
C 1.14 0.48 0.04
N 0.96 1.52 1.02
O 2.13 1.73 1.79
H -0.94 0.71 2.06
H -1.76 -0.27 3.07
H 0.25 -1.28 1.97
H -1.25 -2.18 1.92
H -0.02 -2.07 -0.25
H -3.03 -0.51 0.77
H -4.02 -1.27 -0.47
H -0.94 0.82 -0.34
H -0.35 0.84 -2.58
H -0.29 -0.95 -2.52
H 3.38 1.51 -2.37
H 1.66 -0.34 0.54
H 0.73 2.40 0.55
H 2.81 2.00 1.14

NC[C@@H](C(N)=O)[C@H]1CON(C=O)[C@@H]1NO, C7H14N4O4:

Harmonic vibrations (cm^-1): 33, 53, 60, 83, 98, 124, 168, 193, 212, 229, 267, 281, 300, 315, 340, 348, 372, 391, 461, 474, 512, 582, 593, 606, 666, 727, 749, 766, 812, 896, 904, 918, 937, 961, 993, 1030, 1040, 1055, 1060, 1084, 1118, 1120, 1148, 1174, 1179, 1204, 1233, 1266, 1283, 1306, 1316, 1340, 1351, 1357, 1366, 1392, 1400, 1408, 1425, 1442, 1478, 1513, 1527, 1628, 1660, 1749, 1751, 3016, 3023, 3029, 3033, 3062, 3080, 3111, 3175, 3471, 3495, 3505, 3582, 3693, 3834
Zero-point energy: 150.0 kcal/mol
Entropy at 298.15 K (vibrations below 60 cm^-1 counted as 60): 516.7 J/(mol K)
Rotational constants (GHz): 0.795, 0.423, 0.396

29
NC[C@@H](C(N)=O)[C@H]1CON(C=O)[C@@H]1NO C7H14N4O4
N -1.83 2.12 -0.76
C -1.42 0.81 -0.24
C -0.06 0.93 0.46
C -0.21 1.54 1.86
N -0.86 2.72 1.89
O 0.24 0.99 2.85
C 0.72 -0.38 0.55
C -0.01 -1.53 1.23
O 0.45 -2.71 0.56
N 0.55 -2.32 -0.78
C -0.52 -2.69 -1.57
O -0.75 -2.21 -2.65
C 1.07 -0.97 -0.83
N 2.51 -1.04 -1.02
O 2.93 0.31 -1.26
H -2.77 2.06 -1.12
H -1.24 2.38 -1.54
H -2.18 0.49 0.48
H -1.37 0.05 -1.02
H 0.55 1.63 -0.13
H -1.07 3.11 2.80
H -1.35 3.03 1.07
H 1.65 -0.19 1.07
H 0.24 -1.63 2.28
H -1.10 -1.46 1.12
H -1.09 -3.51 -1.11
H 0.59 -0.45 -1.66
H 2.67 -1.51 -1.92
H 3.64 0.43 -0.63